Geometry (computed, isolated molecules, Å, at the energy minimum):

21
C10H9NO
C -1.484 0.789 0.106
C 1.059 1.392 -1.364
H -3.414 1.178 0.942
H 2.455 -0.211 -2.935
C 2.977 0.632 -2.480
O 2.074 1.687 -2.198
H -1.576 1.580 -0.625
C -2.467 -0.482 1.906
C -0.327 -0.000 0.133
N -1.165 -3.251 3.614
C 0.814 0.220 -0.760
C -1.240 -2.373 2.862
C -0.271 -1.050 1.052
H 3.479 0.300 -1.570
C -1.329 -1.287 1.928
H 0.430 2.259 -1.216
H -3.281 -0.676 2.588
H 0.604 -1.685 1.094
H 3.705 1.034 -3.175
C -2.533 0.556 0.985
H 1.490 -0.613 -0.888
SMILES: CO/C=C/c1cccc(C#N)c1

32
C13H18O
H -0.217 -0.320 -2.994
H 0.886 -1.050 -1.827
C -2.551 1.714 0.404
H 1.901 -3.183 3.195
H -2.220 -1.282 3.021
C -0.466 0.990 -0.588
H 1.531 -0.110 -3.176
H -0.624 -2.961 3.323
C -1.391 -1.270 2.326
C 0.659 1.109 -1.613
H -1.623 2.678 -1.261
C 0.717 -0.173 -2.451
C -1.548 1.868 -0.551
C -0.491 -2.244 2.521
C 1.994 1.298 -0.884
H -3.385 2.402 0.419
H 2.806 1.378 -1.609
C -0.415 -0.041 0.354
H 2.267 -3.560 1.497
C 0.457 2.290 -2.558
H 0.412 -0.732 0.344
H -0.466 2.194 -3.129
H -3.268 0.574 2.070
C 1.473 -3.453 2.229
C -2.486 0.689 1.330
C -1.411 -0.210 1.321
H 1.286 2.330 -3.266
H 0.935 -4.398 2.320
H 0.433 3.237 -2.017
H 1.979 2.206 -0.282
H 2.210 0.459 -0.224
O 0.615 -2.428 1.755
SMILES: CO/C=C\c1cccc(C(C)(C)C)c1

29
C12H16O
C -1.527 1.999 -0.749
H 0.883 0.792 -0.651
C 0.126 0.190 -0.163
H 1.972 -2.618 0.543
C -2.534 1.854 -1.887
C 2.937 -0.772 0.261
H 3.982 -3.091 -0.453
H -0.279 -2.784 1.397
H -3.482 1.462 -1.516
H 2.864 0.302 0.160
C 0.481 -1.045 0.395
C -1.182 0.660 -0.139
H -2.255 3.945 -0.132
H -2.167 1.172 -2.653
C -2.170 -0.136 0.449
C -2.046 2.970 0.310
H -2.731 2.821 -2.350
H 4.101 -2.925 1.315
C 1.857 -1.553 0.394
C -1.842 -1.370 0.993
H -3.197 0.204 0.471
C 4.468 -2.547 0.359
O 4.233 -1.157 0.243
H -2.970 2.598 0.753
H 5.543 -2.679 0.300
H -0.604 2.412 -1.164
H -1.320 3.103 1.111
C -0.528 -1.823 0.966
H -2.612 -1.984 1.439
SMILES: CO/C=C/c1cccc(C(C)C)c1

29
C12H16O
O -0.675 -2.208 -1.447
C -1.978 -2.024 -1.117
H 3.377 1.751 -0.780
C 2.298 1.606 -0.720
H 0.272 -0.518 -0.356
H 1.808 2.476 -1.156
H -3.494 -1.037 -0.172
H 2.343 -0.714 0.803
C -1.761 2.041 1.687
H 2.305 0.063 2.385
H -2.670 -2.750 -1.529
H 2.041 0.737 -1.326
H -0.974 -3.103 -3.294
H -2.331 2.759 2.260
C 2.589 0.201 1.343
H 2.149 2.290 1.298
H -3.480 0.884 1.142
C 0.365 1.257 0.846
C -1.682 0.050 0.309
C 1.866 1.400 0.731
H 3.669 0.341 1.294
H 0.123 3.001 2.070
C -2.406 0.989 1.059
C -0.460 -3.282 -2.349
C -2.425 -1.030 -0.337
C -0.294 0.201 0.217
H -0.805 -4.224 -1.919
C -0.379 2.177 1.580
H 0.609 -3.335 -2.523
SMILES: CO/C=C\c1cccc(C(C)C)c1

30
C13H16O
H 2.284 -1.491 2.813
H -0.734 -3.642 1.456
C 1.483 -0.913 -2.432
H 0.868 -0.461 2.528
H -0.707 2.363 0.718
H -1.011 2.272 -2.343
H 2.146 -2.587 -1.261
C 0.112 -0.120 -0.162
C 0.870 -1.290 -0.124
H 1.596 -2.972 0.951
C 0.922 -2.129 1.115
H 0.758 -3.380 3.460
C 0.731 0.253 -2.451
H -0.455 0.167 0.715
O -1.721 3.809 -0.226
C -0.394 -2.651 1.749
H -2.751 5.203 -1.244
C 1.559 -1.678 -1.274
C 0.042 0.675 -1.308
H -1.386 4.507 -2.148
C -1.025 2.652 -0.274
H -0.371 -2.103 3.948
H -2.878 3.562 -1.925
C 1.246 -1.482 2.486
H 2.013 -1.225 -3.321
C -2.209 4.290 -1.464
H 0.680 0.851 -3.351
C -0.724 1.927 -1.360
H -1.201 -1.935 1.594
C 0.255 -2.470 3.138
SMILES: CO/C=C/c1cccc(C2CCC2)c1

30
C13H16O
H -3.432 -0.322 -2.024
H -0.969 -0.753 -1.909
H -0.885 0.140 -3.440
C -2.740 0.503 -2.174
C 1.246 -2.015 2.127
C 1.219 2.436 -0.643
H 2.799 -0.768 2.575
H -2.281 0.690 -0.044
H 3.382 1.317 1.712
O 0.115 -2.346 1.453
C -2.300 1.314 -0.937
C -0.398 -3.624 1.792
C 1.919 -0.869 1.955
H -0.154 -0.541 0.188
C 2.318 2.415 0.211
H -0.828 2.283 -2.201
H -2.812 2.247 -0.713
C -0.881 1.404 -1.557
C -1.253 0.169 -2.417
C 1.638 0.247 1.053
C 0.536 0.288 0.191
C 0.318 1.373 -0.659
H 0.327 -4.406 1.561
H -3.129 1.156 -2.955
C 2.525 1.332 1.051
H -1.291 -3.771 1.194
H 1.059 3.280 -1.301
H 1.593 -2.752 2.842
H 3.013 3.244 0.217
H -0.657 -3.669 2.851
SMILES: CO/C=C\c1cccc(C2CCC2)c1